Calculated electron affinities of radicals (gas phase, 298.15 K, machine-learned potential, ±3 kJ/mol)

| radical | anion | electron affinity (kJ/mol) |
| --- | --- | --- |
| COC(=O)[CH]SSCc1ccc([N+](=O)[O-])cc1 | COC(=O)[CH-]SSCc1ccc([N+](=O)[O-])cc1 | 263 |